Computed heats of reaction (isolated molecules, 298.15 K, ±4 kJ/mol)

reaction	type	ΔH (kJ/mol)	Gibbs energy of reaction (kJ/mol)
NC(=O)c1cccc(-c2ccccc2)n1 + water (O) = ammonia (N) + O=C(O)c1cccc(-c2ccccc2)n1	hydrolysis of the C(=O)-N bond	14	16
NC(=O)c1cccc(-c2ccccc2)n1 + chlorine (ClCl) = NC(=O)c1nc(-c2ccccc2)ccc1Cl + hydrogen chloride (Cl)	chlorination of the aromatic ring	-95	-92